Calculated binding of pairs of molecules (isolated molecules, best geometry found, against the relaxed molecules far apart, machine-learned potential, ±0.4 kJ/mol)

pair,energy gained on contact (kJ/mol),closest contact
C=C=CC with C#C,9.1,H···H 2.64 Å
C[SiH2][Si](C)(C)C with c1ccncc1,17.3,H···H 2.53 Å
CS with ClC(Cl)Cl,18.6,S···H 2.68 Å
O=COCF with C=O,18.7,H···O 2.34 Å
N#CC/C=C/Cl with CC#N,22.1,H···N 2.50 Å
C[SiH2]C(C)=O with CC=O,25.3,O···H 2.34 Å
SC(Cl)Cl with c1ccncc1,28.6,H···N 1.99 Å
CC(C)=O with C[N+](=O)[O-],29.0,O···H 2.31 Å